# Vibrations, computed (isolated molecules, harmonic)

## CN(C)CC(=O)C(=O)CN, C6H12N2O2

Frequencies (harmonic, cm-1): 26, 52, 55, 74, 131, 181, 187, 249, 255, 300, 330, 340, 392, 418, 445, 548, 592, 685, 789, 859, 918, 929, 946, 1042, 1068, 1073, 1125, 1152, 1164, 1176, 1202, 1278, 1305, 1311, 1379, 1389, 1396, 1447, 1457, 1468, 1487, 1495, 1506, 1509, 1519, 1678, 1764, 1774, 2956, 2960, 2998, 3040, 3085, 3085, 3097, 3111, 3131, 3133, 3507, 3584
Zero-point energy: 487.8 kJ/mol
Entropy at 298.15 K (vibrations below 60 cm^-1 counted as 60): 454.3 J/(mol K)
Rotational constants (GHz): 2.099, 0.782, 0.703

## CN(C)CC(=O)C(=O)C[SiH3], C6H13NO2Si

Frequencies (harmonic, cm-1): 28, 47, 70, 74, 132, 151, 160, 234, 253, 267, 335, 348, 400, 423, 472, 500, 525, 574, 598, 691, 737, 803, 875, 892, 936, 963, 967, 973, 1057, 1066, 1074, 1124, 1142, 1160, 1189, 1202, 1304, 1307, 1322, 1382, 1438, 1447, 1466, 1487, 1494, 1506, 1508, 1518, 1749, 1772, 2260, 2270, 2275, 2958, 2962, 3015, 3064, 3082, 3084, 3121, 3129, 3133, 3135
Zero-point energy: 482.3 kJ/mol
Entropy at 298.15 K (vibrations below 60 cm^-1 counted as 60): 465.5 J/(mol K)
Rotational constants (GHz): 1.356, 0.832, 0.741

## COC(=O)CC(=O)C(=O)CC(F)F, C7H8F2O4

Frequencies (harmonic, cm-1): 19, 25, 43, 74, 94, 116, 128, 150, 171, 233, 244, 322, 362, 363, 405, 468, 527, 565, 585, 613, 649, 745, 824, 888, 917, 949, 1024, 1035, 1074, 1122, 1156, 1186, 1191, 1215, 1232, 1242, 1280, 1362, 1376, 1404, 1440, 1442, 1464, 1482, 1498, 1508, 1770, 1776, 1788, 3064, 3071, 3084, 3121, 3134, 3146, 3157, 3190
Zero-point energy: 397.8 kJ/mol
Entropy at 298.15 K (vibrations below 60 cm^-1 counted as 60): 495.9 J/(mol K)
Rotational constants (GHz): 1.585, 0.359, 0.333

## COC(=O)CC(=O)C(=O)CCC#N, C8H9NO4

Frequencies (harmonic, cm-1): 14, 29, 59, 65, 85, 121, 137, 171, 194, 202, 262, 294, 331, 357, 370, 438, 508, 540, 584, 598, 664, 730, 738, 846, 862, 932, 958, 1003, 1020, 1048, 1080, 1188, 1196, 1198, 1222, 1247, 1273, 1296, 1325, 1365, 1408, 1440, 1458, 1473, 1483, 1493, 1505, 1770, 1775, 1816, 2300, 3063, 3075, 3082, 3084, 3117, 3134, 3146, 3162, 3201
Zero-point energy: 433.9 kJ/mol
Entropy at 298.15 K (vibrations below 60 cm^-1 counted as 60): 496.2 J/(mol K)
Rotational constants (GHz): 1.031, 0.683, 0.486

## COC(=O)CC(=O)C(=O)CCCO, C8H12O5

Frequencies (harmonic, cm-1): 24, 38, 59, 78, 112, 120, 151, 159, 179, 200, 232, 251, 319, 340, 358, 410, 438, 477, 532, 585, 596, 658, 724, 754, 830, 877, 919, 937, 963, 1028, 1032, 1046, 1096, 1112, 1185, 1189, 1195, 1211, 1218, 1247, 1293, 1306, 1377, 1386, 1400, 1421, 1422, 1437, 1458, 1480, 1484, 1499, 1507, 1518, 1760, 1766, 1783, 3044, 3046, 3055, 3072, 3080, 3092, 3098, 3108, 3142, 3159, 3192, 3824
Zero-point energy: 526.9 kJ/mol
Entropy at 298.15 K (vibrations below 60 cm^-1 counted as 60): 502.5 J/(mol K)
Rotational constants (GHz): 1.005, 0.605, 0.445

## COC(=O)CC(=O)C(=O)Cc1ccc(Cl)cc1, C12H11ClO4

Frequencies (harmonic, cm-1): 8, 34, 40, 46, 65, 70, 117, 131, 141, 172, 195, 250, 279, 314, 336, 362, 392, 400, 416, 458, 510, 524, 545, 607, 640, 643, 676, 715, 745, 788, 834, 845, 860, 875, 943, 968, 969, 987, 1037, 1047, 1066, 1119, 1123, 1166, 1186, 1199, 1216, 1220, 1227, 1281, 1288, 1307, 1312, 1336, 1347, 1440, 1447, 1473, 1477, 1496, 1506, 1530, 1622, 1644, 1764, 1769, 1813, 3069, 3079, 3085, 3143, 3155, 3157, 3183, 3186, 3191, 3211, 3213
Zero-point energy: 550.5 kJ/mol
Entropy at 298.15 K (vibrations below 60 cm^-1 counted as 60): 552.8 J/(mol K)
Rotational constants (GHz): 0.661, 0.287, 0.238